**Computed conformers (isolated molecules, atoms numbered as in the SMILES, hydrogens last, from a machine-learned potential, ±0.1 kcal/mol)**

COC(=O)COC(=O)NCC=O:

conformer	shape	energy above the lowest (kcal/mol)
1	C1-O2-C3-O4 4°; O2-C3-C5-O6 13°; C3-C5-O6-C7 69°; C5-O6-C7-O8 3°; O6-C7-N9-C10 -179°	0.00
2	C1-O2-C3-O4 0°; O2-C3-C5-O6 -173°; C3-C5-O6-C7 73°; C5-O6-C7-O8 5°; O6-C7-N9-C10 -165°	0.49
3	C1-O2-C3-O4 -1°; O2-C3-C5-O6 -174°; C3-C5-O6-C7 73°; C5-O6-C7-O8 10°; O6-C7-N9-C10 13°	0.56
4	C1-O2-C3-O4 0°; O2-C3-C5-O6 -178°; C3-C5-O6-C7 70°; C5-O6-C7-O8 12°; O6-C7-N9-C10 171°	0.65
5	C1-O2-C3-O4 3°; O2-C3-C5-O6 14°; C3-C5-O6-C7 70°; C5-O6-C7-O8 1°; O6-C7-N9-C10 -165°	1.08

COC(=O)COC(=O)NCCO:

conformer	shape	energy above the lowest (kcal/mol)
1	C1-O2-C3-O4 -1°; O2-C3-C5-O6 -179°; C3-C5-O6-C7 67°; C5-O6-C7-O8 21°; O6-C7-N9-C10 160°; hydrogen bond O12-H···O4 2.11 Å	0.00
2	C1-O2-C3-O4 -1°; O2-C3-C5-O6 -174°; C3-C5-O6-C7 70°; C5-O6-C7-O8 14°; O6-C7-N9-C10 12°; hydrogen bond O12-H···O4 1.99 Å	1.46
3	C1-O2-C3-O4 -2°; O2-C3-C5-O6 171°; C3-C5-O6-C7 123°; C5-O6-C7-O8 11°; O6-C7-N9-C10 27°; hydrogen bond O12-H···O4 1.97 Å	2.38
4	C1-O2-C3-O4 4°; O2-C3-C5-O6 14°; C3-C5-O6-C7 69°; C5-O6-C7-O8 2°; O6-C7-N9-C10 172°; hydrogen bond O12-H···O8 1.89 Å	2.47
5	C1-O2-C3-O4 -3°; O2-C3-C5-O6 -9°; C3-C5-O6-C7 -73°; C5-O6-C7-O8 -4°; O6-C7-N9-C10 -174°	3.12

COC(=O)COC(=O)NCN:

conformer	shape	energy above the lowest (kcal/mol)
1	C1-O2-C3-O4 3°; O2-C3-C5-O6 10°; C3-C5-O6-C7 71°; C5-O6-C7-O8 4°; O6-C7-N9-C10 -173°	0.00
2	C1-O2-C3-O4 0°; O2-C3-C5-O6 175°; C3-C5-O6-C7 -71°; C5-O6-C7-O8 -8°; O6-C7-N9-C10 -167°	0.44
3	C1-O2-C3-O4 -1°; O2-C3-C5-O6 -176°; C3-C5-O6-C7 74°; C5-O6-C7-O8 6°; O6-C7-N9-C10 -168°	0.79
4	C1-O2-C3-O4 3°; O2-C3-C5-O6 12°; C3-C5-O6-C7 73°; C5-O6-C7-O8 6°; O6-C7-N9-C10 19°	0.85
5	C1-O2-C3-O4 -1°; O2-C3-C5-O6 -175°; C3-C5-O6-C7 73°; C5-O6-C7-O8 9°; O6-C7-N9-C10 174°	1.37

COC(=O)COC(=O)NCN(C)C:

conformer	shape	energy above the lowest (kcal/mol)
1	C1-O2-C3-O4 1°; O2-C3-C5-O6 177°; C3-C5-O6-C7 -74°; C5-O6-C7-O8 -9°; O6-C7-N9-C10 -179°	0.00
2	C1-O2-C3-O4 0°; O2-C3-C5-O6 -174°; C3-C5-O6-C7 73°; C5-O6-C7-O8 8°; O6-C7-N9-C10 -173°	0.66
3	C1-O2-C3-O4 3°; O2-C3-C5-O6 4°; C3-C5-O6-C7 75°; C5-O6-C7-O8 5°; O6-C7-N9-C10 -179°	0.67
4	C1-O2-C3-O4 4°; O2-C3-C5-O6 15°; C3-C5-O6-C7 70°; C5-O6-C7-O8 1°; O6-C7-N9-C10 8°	1.76

COC(=O)COC(=O)NCS(C)(=O)=O:

conformer	shape	energy above the lowest (kcal/mol)
1	C1-O2-C3-O4 -1°; O2-C3-C5-O6 -178°; C3-C5-O6-C7 71°; C5-O6-C7-O8 9°; O6-C7-N9-C10 170°	0.00
2	C1-O2-C3-O4 -1°; O2-C3-C5-O6 -9°; C3-C5-O6-C7 -72°; C5-O6-C7-O8 -5°; O6-C7-N9-C10 -172°	1.84
3	C1-O2-C3-O4 0°; O2-C3-C5-O6 179°; C3-C5-O6-C7 -73°; C5-O6-C7-O8 -10°; O6-C7-N9-C10 175°	2.08
4	C1-O2-C3-O4 0°; O2-C3-C5-O6 -176°; C3-C5-O6-C7 72°; C5-O6-C7-O8 8°; O6-C7-N9-C10 -175°	2.09
5	C1-O2-C3-O4 3°; O2-C3-C5-O6 11°; C3-C5-O6-C7 70°; C5-O6-C7-O8 5°; O6-C7-N9-C10 -174°	2.83

COC(=O)COC(=O)NC[N+](=O)[O-]:

conformer	shape	energy above the lowest (kcal/mol)
1	C1-O2-C3-O4 -1°; O2-C3-C5-O6 -179°; C3-C5-O6-C7 75°; C5-O6-C7-O8 7°; O6-C7-N9-C10 -167°	0.00
2	C1-O2-C3-O4 -1°; O2-C3-C5-O6 -175°; C3-C5-O6-C7 73°; C5-O6-C7-O8 6°; O6-C7-N9-C10 -168°	0.00
3	C1-O2-C3-O4 -4°; O2-C3-C5-O6 -4°; C3-C5-O6-C7 -71°; C5-O6-C7-O8 -10°; O6-C7-N9-C10 -168°	0.27
4	C1-O2-C3-O4 1°; O2-C3-C5-O6 174°; C3-C5-O6-C7 -73°; C5-O6-C7-O8 -6°; O6-C7-N9-C10 -171°	0.81
5	C1-O2-C3-O4 -3°; O2-C3-C5-O6 -12°; C3-C5-O6-C7 -70°; C5-O6-C7-O8 -2°; O6-C7-N9-C10 167°	0.87